# Vibrations (calculated, gas phase, harmonic)

## CN(C)CN(C)/C=C\CCl, C7H15ClN2

Harmonic vibrations (cm^-1): 32, 60, 69, 80, 126, 234, 240, 254, 263, 302, 314, 325, 368, 409, 464, 495, 506, 666, 716, 759, 851, 867, 938, 967, 1018, 1048, 1059, 1072, 1112, 1124, 1149, 1180, 1197, 1230, 1279, 1283, 1302, 1309, 1334, 1420, 1435, 1442, 1457, 1472, 1481, 1493, 1499, 1501, 1507, 1509, 1516, 1520, 1532, 1692, 2938, 2943, 2952, 3017, 3052, 3078, 3086, 3099, 3119, 3126, 3134, 3139, 3164, 3182, 3198
Zero-point energy: 138.2 kcal/mol
Entropy at 298.15 K (vibrations below 60 cm^-1 counted as 60): 457.7 J/(mol K)
Rotational constants (GHz): 2.979, 0.446, 0.424

## CN(C)CN(C)/C=C/CO, C7H16N2O

Harmonic vibrations (cm^-1): 51, 66, 71, 114, 134, 181, 227, 248, 267, 286, 310, 327, 349, 383, 392, 447, 474, 509, 651, 807, 865, 885, 945, 975, 1030, 1045, 1052, 1072, 1113, 1124, 1135, 1149, 1183, 1205, 1229, 1274, 1302, 1309, 1326, 1341, 1394, 1416, 1423, 1436, 1443, 1465, 1476, 1488, 1493, 1499, 1506, 1510, 1516, 1520, 1525, 1703, 2935, 2939, 2945, 3006, 3007, 3055, 3077, 3081, 3086, 3091, 3126, 3136, 3140, 3152, 3185, 3833
Zero-point energy: 146.5 kcal/mol
Entropy at 298.15 K (vibrations below 60 cm^-1 counted as 60): 457.3 J/(mol K)
Rotational constants (GHz): 2.962, 0.542, 0.503

## CN(C)CN(C)/C=C\CO, C7H16N2O

Harmonic vibrations (cm^-1): 17, 66, 90, 110, 150, 169, 242, 257, 260, 280, 295, 338, 393, 410, 447, 532, 586, 670, 728, 743, 864, 875, 942, 961, 1024, 1038, 1054, 1067, 1075, 1117, 1126, 1152, 1177, 1220, 1236, 1275, 1292, 1299, 1360, 1367, 1402, 1422, 1441, 1454, 1470, 1482, 1492, 1495, 1498, 1505, 1511, 1515, 1519, 1528, 1540, 1699, 2951, 2958, 2963, 2996, 3018, 3084, 3087, 3089, 3093, 3097, 3131, 3132, 3139, 3157, 3182, 3593
Zero-point energy: 147.2 kcal/mol
Entropy at 298.15 K (vibrations below 60 cm^-1 counted as 60): 447.5 J/(mol K)
Rotational constants (GHz): 1.412, 1.268, 0.794

## CN(C)CN(C)/C=C/P(C)C, C8H19N2P

Harmonic vibrations (cm^-1): 32, 50, 64, 89, 112, 136, 193, 202, 214, 231, 248, 263, 279, 285, 301, 304, 348, 382, 395, 461, 481, 605, 690, 718, 776, 830, 840, 865, 885, 889, 940, 966, 986, 1043, 1050, 1072, 1109, 1124, 1148, 1183, 1212, 1231, 1302, 1309, 1310, 1316, 1326, 1369, 1419, 1426, 1443, 1461, 1465, 1467, 1476, 1476, 1481, 1487, 1493, 1499, 1507, 1510, 1520, 1521, 1662, 2939, 2942, 2950, 3010, 3020, 3022, 3055, 3077, 3081, 3086, 3106, 3107, 3126, 3126, 3127, 3132, 3134, 3140, 3158
Zero-point energy: 167.0 kcal/mol
Entropy at 298.15 K (vibrations below 60 cm^-1 counted as 60): 507.4 J/(mol K)
Rotational constants (GHz): 2.027, 0.374, 0.348

## CN(C)CN(C)/C=C/S(C)(=O)=O, C7H16N2O2S

Harmonic vibrations (cm^-1): 32, 44, 65, 91, 115, 140, 173, 224, 241, 251, 261, 280, 299, 314, 345, 356, 382, 412, 450, 504, 512, 532, 621, 735, 778, 860, 875, 908, 976, 983, 1005, 1049, 1054, 1071, 1115, 1124, 1148, 1162, 1186, 1214, 1234, 1306, 1309, 1315, 1350, 1362, 1371, 1421, 1442, 1445, 1462, 1463, 1466, 1477, 1488, 1494, 1500, 1509, 1511, 1520, 1523, 1676, 2949, 2952, 2957, 3023, 3060, 3060, 3080, 3087, 3091, 3129, 3137, 3154, 3164, 3176, 3184, 3224
Zero-point energy: 150.0 kcal/mol
Entropy at 298.15 K (vibrations below 60 cm^-1 counted as 60): 500.0 J/(mol K)
Rotational constants (GHz): 1.819, 0.350, 0.330

## CN(C)CN(C)/C=C\S(C)(=O)=O, C7H16N2O2S

Harmonic vibrations (cm^-1): 24, 50, 66, 75, 134, 151, 225, 233, 246, 251, 261, 277, 292, 329, 346, 360, 397, 452, 469, 497, 528, 543, 635, 698, 755, 810, 868, 886, 958, 972, 985, 1048, 1059, 1074, 1103, 1125, 1151, 1164, 1180, 1217, 1241, 1295, 1311, 1319, 1339, 1350, 1416, 1428, 1444, 1456, 1464, 1466, 1474, 1479, 1494, 1499, 1502, 1508, 1511, 1520, 1521, 1676, 2933, 2937, 2943, 3048, 3050, 3063, 3078, 3088, 3128, 3130, 3135, 3146, 3152, 3168, 3178, 3214
Zero-point energy: 150.1 kcal/mol
Entropy at 298.15 K (vibrations below 60 cm^-1 counted as 60): 494.7 J/(mol K)
Rotational constants (GHz): 1.942, 0.402, 0.390